Tautomers, computed (isolated molecules, 298.15 K, from a machine-learned potential, ±3 kJ/mol)

tautomer A: tautomer B | ΔH (A to B) (kJ/mol) | ΔG (A to B) (kJ/mol)
- C=C(O)NCOC(=O)c1cccc(OC)c1: COc1cccc(C(=O)OCNC(C)=O)c1 | -102 | -106
- COc1cccc(C(=O)OCN=C(C)O)c1: COc1cccc(C(=O)OCNC(C)=O)c1 | -57 | -62
- C=C(O)OCOC(=O)c1cccc(OC)c1: COc1cccc(C(=O)OCOC(C)=O)c1 | -106 | -109
- COc1cccc(C(=O)OC=[N+]([O-])O)c1: COc1cccc(C(=O)OC[N+](=O)[O-])c1 | -67 | -64
- CS(=O)(=O)COC(=O)c1cccc(C(=N)O)c1: CS(=O)(=O)COC(=O)c1cccc(C(N)=O)c1 | -50 | -51